Calculated positions (Å), relaxed molecules. Atoms in no particular order

Positions:
C1 -3.280 -1.966 -1.011
H2 -0.933 -1.311 -1.947
F3 -3.336 -1.708 1.657
H4 -3.470 -2.927 -0.536
C5 0.136 -0.141 -0.483
F6 -3.076 0.371 1.177
F7 -1.411 -0.795 1.896
C8 3.655 2.073 0.704
C9 -2.481 -0.835 1.104
H10 3.877 1.878 1.754
C11 2.437 1.311 0.269
C12 1.412 -0.577 -0.845
H13 -3.018 -2.132 -2.052
H14 3.524 -0.235 -0.746
C15 -2.176 -1.221 -0.318
H16 1.049 2.691 1.147
H17 1.518 -1.486 -1.423
C18 2.545 0.132 -0.464
H19 4.528 1.786 0.121
C20 0.025 1.055 0.231
H21 -4.210 -1.397 -0.975
C22 -1.027 -0.919 -0.939
C23 1.158 1.765 0.599
H24 -0.951 1.441 0.488
H25 3.507 3.147 0.594

SMILES: C/C(=C/c1ccc(C)cc1)C(F)(F)F

Positions:
C1 -0.923 -1.148 -2.191
C2 -0.169 -2.264 -1.821
H3 1.273 1.579 3.685
H4 -1.703 -1.253 -2.930
N5 0.940 1.066 2.881
C6 -0.419 1.848 1.056
O7 -1.570 2.341 0.509
H8 0.578 2.347 -0.731
C9 0.347 0.219 -0.652
C10 -0.262 1.642 2.368
H11 -1.075 1.902 3.044
H12 1.870 -0.802 0.455
C13 1.091 -0.903 -0.290
C14 0.842 -2.139 -0.867
N15 -0.654 -4.572 -2.897
H16 1.584 1.537 0.487
H17 -2.225 2.453 1.205
C18 -0.661 0.083 -1.609
C19 -0.436 -3.540 -2.419
H20 0.785 0.113 3.183
H21 -1.246 0.947 -1.890
C22 0.608 1.548 0.011
H23 1.424 -3.006 -0.589

SMILES: N#Cc1ccc(C/C(O)=C\N)cc1

Positions:
C1 -0.618 0.149 -0.205
H2 0.533 2.065 0.501
H3 -1.241 -0.209 -1.021
Br4 -1.728 0.045 1.390
H5 1.196 -0.681 -0.953
C6 0.598 -0.734 -0.044
F7 0.216 -2.045 0.147
H8 1.192 -0.418 0.813
S9 -0.148 1.827 -0.626

SMILES: FC[C@H](S)Br

Positions:
O1 -0.180 0.685 0.038
H2 1.261 0.943 -1.431
H3 -0.362 0.552 -2.023
H4 -0.040 2.165 -1.323
H5 -0.784 -0.100 2.243
C6 0.198 1.109 -1.278
C7 -0.388 -0.941 1.684
C8 0.047 -0.614 0.283
O9 0.525 -1.384 -0.505
S10 -0.278 -2.415 2.312

SMILES: COC(=O)C=S